Molecules heated until they break, 1.5 ps at each temperature, computed:

| SMILES | first breaks at (K) | bonds broken | pieces |
| --- | --- | --- | --- |
| O=C(C=CC12CC(C(=O)Oc3ccccc3)(C1)C2)Oc1ccc(-c2ccccc2)cc1 | 4000 | 2 C~C, 3 C–C, 3 C–H and 2 C–O | C11H9, C8H6O, C6H5O, 2 CO (carbon monoxide) and H2 (hydrogen) |
| Bc1cccc(OPNC(C)(C)C)c1 | 4000 | C~C, 2 C–C, C–O, N–H and N–P | C6H6B, C2H3N, 2 CH3, PHO and H |
| O=C(O)NC(=O)SC#CC1CC12CC2C(=O)O | 3200 | 2 C–C, C–N and C–S | C8H7O2S, CH2NO2 and CO |
| C1CCC(C2CC23CC3C2CC2)CC1 | none up to 4000 | none | C14H22 |
| C=CC(F)(F)N=NC1C(C(C)(C)C)C(C23CC(C(=O)ONO)(C2)C3)C1C(F)(F)C(F)(F)F | 3200 | 5 C–C, C–H, 2 C–N, C–O and N–O | C10H13F5, C5H5, C3H3F2, HNO, N2 (nitrogen) and 3 other small pieces |
| O[Si](O)(O)[Si](O)(O)O | 4000 | O–Si and Si–Si | SiH4O4 and SiH2O2 |
| CC(C)(P)C12CC([SiH2][SiH](C34CC(C(C)(C)P)(C3)C4)C34CC(C(C)(C)P)(C3)C4)(C1)C2 | 3200 | 3 C–C and C–P | C24H43P2Si2 and H2P |
| CC(C)(C#CC12CC3CC(Br)(C1)CC(SNNSc1ccccc1)(C3)C2)/N=N/C1CCCCC1 | 2500 | 2 C–N and N–N | C15H20BrNS, C6H11, C6H6NS and N2 |
| C=CC1CC12CC2BC | 4000 | B–C and 4 C–C | C6H9B and C2H4 |
| O=C(P)NOO/C=C/C(=O)OC12CC3CC(CC(C3)C1)C2 | 1000 | O–O | C13H17O3 and CH3NO2P |
| CC(C)(F)[SiH2]Sc1ccc2c(c1)C1(S[SiH2]C(C)(C)F)c3ccc(S[SiH2]C(C)(C)F)cc3C2(S[SiH2]C(C)(C)F)c2cc(S[SiH2]C(C)(C)F)ccc21 | 4000 | C~C, 3 C–C, 2 C–F, 2 C–H, 2 C–S, 2 C–Si, 3 Si–H and 2 S–Si | C22H15F2S4Si2, C3H8FSi, C3H7FSi, C3H5F, C2H5 and 4 other small pieces |
| ON/N=N/[SiH2]c1ccc2c(c1)C1c3ccccc3C2([SiH2]/N=N/NO)c2ccccc21 | 1800 | N–N and N–Si | C20H18N3OSi2, H2NO and N2 |
| NC(F)(F)C=C[PH]1=N[PH](C=CC(N)(F)F)=NP(C=CC(N)(F)F)(C=CC(N)(F)F)=N1 | 4000 | C–C, C–F, 3 C–H, 2 C–P and N–H | C6H9F3N5P3, C3H3F2N, CH2F2N, C2H2, HF and H |
| CNC(=O)C12CC3CC(C=CNO)(CC(C[SiH3])(C3)C1)C2 | 3200 | N–O and Si–H | C15H24N2OSi and H2O |
| ONBPNC1COC(NPBNO)COC(NPBNO)CO1 | 3200 | B–H, B–N, 2 B–P, N–O and P–H | C6H21B2N5O5P3, H2NO and BH |
| O=C(O)PCCCPC(=O)O | 3200 | C–H, C–O and 3 C–P | C3H6, CH2O2P, PH2O and CO (carbon monoxide) |
| C=CC1COC(C=C)COC(C=C)CO1 | 3200 | 3 C–C, C–H and 3 C–O | C4H6O, C4H6, C2H3, CH2O, CO and H |
| C=CNNS[Si](SNNC=C)(SNNC=C)SNNC=C | 1800 | N–H and N–S | C6H16N6S4Si and C2H4N2 |
| SBNSc1cc(SNBS)c2ccc(SNBS)c(SNBS)c2c1 | 4000 | B–H, B–S, C~C, C–S and 3 N–S | C10H8BNS6, BH3NS, BH2NS, BH2N and H |
| COc1c(OC)c(OC)c2c(OC)c(OC)c(OC)c(OC)c2c1OC | 2500 | C–O | C17H21O8 and CH3 |

| SMILES | first breaks at (K) | bonds broken | pieces |
| --- | --- | --- | --- |
| CC(C)(c1ccc2ccc3c(C(C)(C)C4CC4)cc(C(C)(C)C4CC4)c4ccc1c2c34)C1CC1 | 3200 | C–C | C31H35 and C3H5 |
| [N-]=[N+]=NNOC=CB1N(C=CONN=[N+]=[N-])BNBN1C=CONN=[N+]=[N-] | 1000 | N=N and N–O | C6H11B3N11O3, HN2 and N2 |
| ONC(NO)(NO)NO | 3200 | C–N and N–O | CH5N3O2, H2NO and HO |
| O=C(O)[Si](C(=O)O)(C(=O)O)C(=O)O | 2500 | C–O and C–Si | C3H4O7Si and CO |
| Bc1ccc2c(c1)C1(Br)c3ccccc3C2(NNP)c2ccc(N=[N+]=[N-])cc21 | 3200 | N–P | C20H14BBrN5 and H2P |
| C=CBSCc1ccccc1CSBC=C | 4000 | B–C and 2 C–S | C8H8, C2H4BS, C2H3 and BHS |
| C=C[SiH]1O[SiH](C#COC)O[Si](C=CSSC(C)C)(C(=O)OC(C)(C)C(C)(C)P)O1 | 2500 | C–O | C11H17O6S2Si3 and C6H14P |
| N#CSS(=O)(=O)OOC(F)(F)C(=O)OS | 2500 | C–C, O–O, O–S and S–S | SO3, CF2O, CNS, CO2 (carbon dioxide) and HS |
| [N-]=[N+]=NC#CC1COC(C#CN=[N+]=[N-])COC(C#CN=[N+]=[N-])CO1 | 1800 | C–C, C–H and 3 N=N | C12H9N3O3 and 3 N2 (nitrogen) |
| O=C(c1c(P)ccc(C2CCCCC2)c1NNOC1CC1)C1CC1 | 3200 | 2 C–C, C–H, N–N and N–O | C16H21NOP, C2H4, CHNO and H |
| O=Cc1ccc(NNC(=O)C23c4ccccc4C(C(F)(F)F)(c4ccc([SiH2]C(=O)C(=O)NF)cc42)c2cc(SO)ccc23)cc1 | 3200 | 2 C–C, C–Si, F–N, N–H and N–N | C21H13F3OSSi, C7H6NO, CHNO, CNO, CO (carbon monoxide) and HF |
| NC(=O)c1ccc(C(N)=O)cc1 | none up to 4000 | none | C8H8N2O2 |
| [N-]=[N+]=NSC#CNc1ccc2c(c1)C1(OC(F)(F)SC3CC3)c3cc(O)ccc3C2(SC23CC([N+](=O)[O-])(C2)C3)c2cc(C=CNO)ccc21 | 2500 | N–O and N–S | C33H25F2N3O4S3, N3 and HO |
| COSSB1N(SSOC)B(SSOC)N(SSOC)B(SSOC)N1SSOC | 2500 | O–S | C5H15B3N3O5S12 and CH3O |
| CP1(C)=NP(C)(C)=NP(C)(C)=N1 | none up to 4000 | none | C6H18N3P3 |
| CC(C)(BBr)Pc1csc(PC(C)(C)BBr)c1PC(C)(C)BBr | 3200 | B–Br, 3 C–C and P–H | C11H18B3Br2P3S, 2 CH3 and HBr (hydrogen bromide) |
| OSc1cc2ccc3c(SO)cc(SO)c4ccc(c1)c2c34 | 4000 | O–H and O–S | C16H8O2S3 and H2O (water) |
| O=S(=O)(CC1CC1)CC1CC1 | 2500 | 2 C–S | 2 C4H7 and SO2 |
| FC(F)(c1ccccc1)[SiH]1O[SiH2]O[SiH](BBr)O1 | 2500 | B–Si and Si–H | C7H8F2O3Si3 and BH2Br |
| O=[N+]([O-])c1cc2cc([N+](=O)[O-])c([N+](=O)[O-])cc2cc1[N+](=O)[O-] | 4000 | C~C, C–H and 4 C–N | C10H3, HNO2 and 3 NO2 |

| SMILES | first breaks at (K) | bonds broken | pieces |
| --- | --- | --- | --- |
| BrC#CC1COC(C#CBr)COC(C#CBr)CO1 | 3200 | C–C and C–O | C11H7Br3O2 and CH2O |
| BSC(C)(C)c1ccc2cc(OC)c(C(=O)O)cc2c1 | 3200 | B–H, C–S and O–H | C15H16O3 and BHS |
| C12C3C4C1C1C2C3C41 | none up to 4000 | none | C8H8 |
| COc1sc(OC)c(OC)c1OC | 3200 | C~C, C~S and 2 C–O | C5H6O3S, 2 CH3 and CO |

SMILES                                                                                         first breaks at (K)  bonds broken                                    pieces
CC(C)(C)CC[SiH]([SiH3])PC12CC(NNC3CC3)(C1)C2                                                   3200                 2 C–C, C–P and N–N                              C6H18PSi2, C5H7N and C3H6N
[N-]=[N+]=NC12CC(C#CN=NN(N=NC#CC34CC(N=[N+]=[N-])(C3)C4)N=NC#CC34CC(N=[N+]=[N-])(C3)C4)(C1)C2  1800                 C–N, N=N and 2 N–N                              C7H6N5, C7H6N4, C7H6N3 and 2 N2 (nitrogen)
c1cc(NNC23CC4CC(CC(C4)C2)C3)c(NNC23CC4CC(CC(C4)C2)C3)s1                                        4000                 C~S, 4 C–C, C–N and N–N                         C10H17N2, C5H8N, C5H8 and C4H3NS
N#CBC12CC([PH]3=N[PH](C(F)(F)F)=NP(C45CC6CC(CC(C6)C4)C5)(C(F)(F)C4CC4)=N3)(C1)C2               4000                 2 B–C, B–H, 4 C–C, C–H, 3 C–P, 3 N–P and 2 P–H  C10H15NP, C4H6BN, C4H5F2, C2H2, CF3 and 3 other small pieces

| SMILES | first breaks at (K) | bonds broken | pieces |
| --- | --- | --- | --- |
| O=COSSC1CC12CC2NO | 3200 | 2 C–C, C–H, C–S and O–S | C5H8NO, CO2, S2 and H |
| O=[N+]([O-])B1NBN([N+](=O)[O-])B([N+](=O)[O-])N1 | 3200 | 3 B–N and N=O | B3H3N5O5 and NO |
| O=C(NC1CC1)c1cc2ccc3c(C(=O)NC4CC4)cc(C(=O)NC4CC4)c4ccc(c1C(=O)NC1CC1)c2c34 | 3200 | 2 C–C and 2 C–H | C32H29N4O4 and H |
| O=C(c1ccc(C(=O)C2CC23CC3C(=O)c2ccc(C(=O)C3CCCCC3)cc2)cc1)C1CCCCC1 | 3200 | C=O, 3 C–C and C–H | C18H20O2 and C15H16O2 |
| ON/N=N/c1ccc(C23CC(C45CC(C67CC(c8ccc(/N=N/NO)cc8)(C6)C7)(C4)C5)(C2)C3)cc1 | 2500 | 2 C–N and 2 N–N | C27H26, 2 H2NO and 2 N2 (nitrogen) |
| [N-]=[N+]=NNNSCc1sc(CSNNN=[N+]=[N-])c(CSNNN=[N+]=[N-])c1CSNNN=[N+]=[N-] | 1800 | 2 C–S, 2 N=N, N–H and 2 N–N | C8H12N10S3, 2 HNS, HN2, 3 N2 and H |
| CO/C=C/C(C)(C)OC1COC(NC(=O)NC(=O)OS)COC(Cl)CO1 | 2500 | C–H and C–O | C8H13ClN2O7S and C6H10O |
| CC(C)O[SiH2][SiH](OC(C)C)OC(C)C | 4000 | C–O and Si–H | C6H16O3Si2, C3H7 and H |
| O=C(S)NC(=O)O[SiH2][SiH3] | 4000 | C–S, N–H and 4 Si–H | C2H2NO3Si2, HS, H2 and 2 H |
| O=C(NS)OSSC(SSOC(=O)NS)SSOC(=O)NS | 2500 | C–N, C–S and O–S | C2H3NO2S5, CH2NO2S3, H2NS and CO2 (carbon dioxide) |
| C=Cc1ccc2c(c1)C1c3ccc(C=C)cc3C2c2cc(C=C)ccc21 | 4000 | 3 C–C and C–H | C16H11, C8H6, C2H2 and H |
| C1CC1P1(C2CC2)=NP(C2CC2)(C2CC2)=NP(C2CC2)(C2CC2)=N1 | 4000 | 5 C–C, 6 C–H, 2 C–P and 3 N–P | C6H10NP, C6H8NP, C3H5NP, C3H4, H2 (hydrogen) and H |
| O=C(C[SiH]1O[Si](CC(=O)OSSS)(CC(=O)OSSS)O[Si](CC(=O)OSSS)(CC(=O)OSSS)O1)OSSS | 3200 | 2 C–C, C–H, 2 C–O, O–S and 2 S–S | C8H12O8S6Si3, H2S3O, CO2 (carbon dioxide), S2O, S2 and 3 other small pieces |
| C[PH]1=N[PH2]=N[PH](C(=O)NO)=N1 | 3200 | C–P, N–H and N–O | C2H7N4OP3 and H2O |
| O=C(NO)PSN(SPC(=O)NO)SPC(=O)NO | 1800 | N–S | C2H6N3O4P2S2 and CH3NO2PS |
| O=C(C=CC1CC12CC2Cl)NC12CC3CC(CC(C3)C1)C2 | 4000 | 7 C–C, C–Cl, C–H and C–N | C10H16N, C6H5, CH2Cl, CO (carbon monoxide) and H |
| COOC(=O)c1cc(C(=O)OOC)c(C(=O)OOC)s1 | 3200 | C~C, C~S, 3 C–C, 3 C–H, C–O and 3 O–O | C3HS, CH3O, 2 CH2O, 2 CO2 (carbon dioxide), 2 CO and 2 H |
| N#C/N=N/C(F)(F)OOC1CCCC(OOC(F)(F)/N=N/C#N)C1 | 3200 | C–C, 4 C–N and 2 O–O | C6H10O2, 2 CF2O, 2 CN and 2 N2 (nitrogen) |
| FC12CC(C#C[SiH2]C([SiH2]C#CC34CC(F)(C3)C4)[SiH2]C#CC34CC(F)(C3)C4)(C1)C2 | 2500 | 2 C–C, C–F and C–H | C22H24F2Si3, F and H |
| NNNN(NNN)NNN | 2500 | N–H and 3 N–N | 2 H4N3, H3N2, N2 (nitrogen) and H |

SMILES                                                                                                     first breaks at (K)  bonds broken             pieces
[N-]=[N+]=NSSc1ccc2c(c1)C1(SSN=[N+]=[N-])c3ccc(SSN=[N+]=[N-])cc3C2(SSN=[N+]=[N-])c2cc(SSN=[N+]=[N-])ccc21  1800                 2 N=N                    C20H9N11S10 and 2 N2 (nitrogen)
C=COPN1BNBN(SC(=O)O/C=C/P)B1                                                                               3200                 C–O, C–S, O–P and 2 P–H  B3PH5N3S, C2H4OP, C2H3O and CO (carbon monoxide)
CC(=O)C(C)(C)S(=O)(=O)C(C)(C)C(C)=O                                                                        2500                 C–H and 2 C–S            C5H9O, C5H8O, SO2 and H
C=CNBC12c3ccc(C(C)(F)F)cc3C(c3ccc([SiH2]S[SiH2]O)cc31)c1ccc(C(=O)C=C)cc12                                  3200                 2 C–C                    C19H20BNO2SSi2 and C8H6F2